Proton affinities, computed (isolated molecules, 298.15 K, ±0.4 kcal/mol)

O=C1CCC(O)O1

ion formed: atom, proton affinity (kcal/mol)
OC1CCC(=[OH+])O1: O, 200.7
O=C1CCC(O)[OH+]1: O, 180.5

O=C1CCC(S)O1

[OH+]=C1CCC(S)O1: O, 199.7
O=C1CCC(S)[OH+]1: O, 181.9
O=C1CCC([SH2+])O1: S, 180.8

O=C1OC(Br)CC1S

[OH+]=C1OC(Br)CC1S: O, 191.1
O=C1OC(Br)CC1[SH2+]: S, 181.1

O=C1OC(CO)CC1F

OCC1CC(F)C(=[OH+])O1: O, 198.4
O=C1[OH+]C(CO)CC1F: O, 180.6
O=C1OC(C[OH2+])CC1F: O, 180.4